# Electron affinities of radicals (calculated, gas phase, 298.15 K, ±1.9 kJ/mol)

radical,anion,electron affinity (kJ/mol)
[C]#CC(F)CS(C)=O,[C-]#CC(F)CS(C)=O,367.7
C#CC(F)[CH]S(C)=O,C#CC(F)[CH-]S(C)=O,229.3
C#CC(F)CS([CH2])=O,C#CC(F)CS([CH2-])=O,201.0
COC([O])=O,COC(=O)[O-],348.9
[NH]Nc1ccnnc1,[NH-]Nc1ccnnc1,128.5
N[N]c1ccnnc1,N[N-]c1ccnnc1,193.9
CCN1CCC([O])C1,CCN1CCC([O-])C1,190.8